Computed reaction thermochemistry (isolated molecules, 298.15 K, ±3 kJ/mol)

reaction: type; reaction enthalpy (kJ/mol); Gibbs energy of reaction (kJ/mol)
CC(=O)Nc1nc(C=O)cs1 + hydrogen, [H][H] = CC(=O)Nc1nc(CO)cs1: reverse of the loss of hydrogen from the alcohol; -66.6; -31.5
acetic acid, CC(=O)O + Nc1nc(CO)cs1 = CC(=O)Nc1nc(CO)cs1 + water, O: reverse of the hydrolysis of the C(=O)-N bond; -10.4; -4.2
O=C(CCl)Nc1nc(Cc2ccccc2)cs1 + hydrogen chloride, Cl = CC(=O)Nc1nc(Cc2ccccc2)cs1 + chlorine, ClCl: reverse of the chlorination of a saturated carbon; 105.1; 99.5
CC(=O)Nc1nc(C(Cl)c2ccccc2)cs1 + hydrogen chloride, Cl = CC(=O)Nc1nc(Cc2ccccc2)cs1 + chlorine, ClCl: reverse of the chlorination of a saturated carbon; 115.4; 112.2
CC(=O)Nc1nc(N(C)C)c(Cl)s1 + hydrogen chloride, Cl = CC(=O)Nc1nc(N(C)C)cs1 + chlorine, ClCl: reverse of the chlorination of the aromatic ring; 92.8; 91.2
CN(C)c1csc(NC(=O)CCl)n1 + hydrogen chloride, Cl = CC(=O)Nc1nc(N(C)C)cs1 + chlorine, ClCl: reverse of the chlorination of a saturated carbon; 109.0; 104.2
ethane, CC + Nc1csc(NC=O)n1 = CC(=O)Nc1nc(N)cs1 + methane, C: reverse of the exchange of groups with methane; -39.4; -38.9
CC(=O)Nc1nc(N)c([N+](=O)[O-])s1 + water, O = CC(=O)Nc1nc(N)cs1 + nitric acid, O[N+](=O)[O-]: reverse of the nitration of the aromatic ring with nitric acid; 141.0; 134.3
ethane, CC + O=CNc1nc(O)cs1 = CC(=O)Nc1nc(O)cs1 + methane, C: reverse of the exchange of groups with methane; -40.0; -39.4
CC(=O)Nc1nc(O)c([N+](=O)[O-])s1 + water, O = CC(=O)Nc1nc(O)cs1 + nitric acid, O[N+](=O)[O-]: reverse of the nitration of the aromatic ring with nitric acid; 131.3; 122.6
CC(=O)Nc1nc(OC(C)=O)c([N+](=O)[O-])s1 + water, O = CC(=O)Nc1nc(OC(C)=O)cs1 + nitric acid, O[N+](=O)[O-]: reverse of the nitration of the aromatic ring with nitric acid; 103.1; 95.8
CC(=O)Nc1nc(OC(=O)CCl)cs1 + hydrogen chloride, Cl = CC(=O)Nc1nc(OC(C)=O)cs1 + chlorine, ClCl: reverse of the chlorination of a saturated carbon; 94.9; 91.1